Calculated forces (eV/Å, ±0.009) and positions (Å), a distorted molecule. Atoms in the order of the SMILES, hydrogens last

**CC(C)(C)/C=C\C(=O)CCF**

Energy above the relaxed shape: 0.15 eV

atom Fx Fy Fz x y z
C1 -3.19 -0.62 1.23 1.12 1.26 1.43
C2 -0.08 -0.01 0.07 0.07 1.73 0.42
C3 0.03 -0.01 0.01 0.26 3.23 0.19
C4 0.00 0.01 -0.05 -1.34 1.49 0.96
C5 0.01 0.02 -0.01 0.26 1.03 -0.91
C6 -0.02 -0.03 0.01 0.21 -0.26 -1.27
C7 0.01 0.01 0.00 -0.05 -1.47 -0.45
O8 0.00 0.00 -0.01 -0.29 -1.46 0.74
C9 -0.04 -0.01 0.00 -0.01 -2.77 -1.22
C10 0.00 0.02 -0.03 -0.29 -3.96 -0.33
F11 -0.01 0.00 0.01 -0.22 -5.11 -1.10
H12 -0.07 0.02 0.02 1.01 0.20 1.65
H13 3.40 0.62 -1.30 2.05 1.43 1.08
H14 -0.07 -0.01 0.03 1.00 1.82 2.36
H15 -0.01 0.01 0.01 1.25 3.44 -0.20
H16 0.00 -0.01 -0.01 0.13 3.77 1.12
H17 -0.01 0.01 -0.01 -0.48 3.60 -0.53
H18 -0.01 0.00 0.01 -2.09 1.84 0.25
H19 0.00 0.01 0.01 -1.47 2.05 1.89
H20 0.00 -0.01 0.00 -1.51 0.44 1.17
H21 0.00 0.00 -0.01 0.48 1.71 -1.74
H22 0.01 0.00 -0.01 0.39 -0.48 -2.32
H23 0.01 0.00 0.01 -0.75 -2.73 -2.03
H24 0.01 0.00 0.00 0.96 -2.87 -1.70
H25 0.00 0.00 0.00 -1.28 -3.91 0.11
H26 0.01 -0.01 0.01 0.45 -4.04 0.47

Bond to hydrogen, length, relaxed length, force on H away from its neighbour:
C1–H12 1.09 1.09 -0.01
C1–H13 1.01 1.09 3.69
C1–H14 1.09 1.09 0.03
C3–H15 1.08 1.08 -0.01
C3–H16 1.08 1.08 -0.01
C3–H17 1.10 1.10 0.02
C4–H18 1.09 1.09 0.00
C4–H19 1.09 1.09 0.01
C4–H20 1.08 1.08 0.01
C5–H21 1.10 1.10 0.01
C6–H22 1.09 1.09 0.01
C9–H23 1.10 1.10 -0.01
C9–H24 1.09 1.09 0.01
C10–H25 1.08 1.08 0.00
C10–H26 1.09 1.09 0.01